## Calculated bond lengths and angles of c1cc2c(cc1CCCc1cnon1)SCS2 (isolated molecules, atoms numbered as in the SMILES, hydrogens last)

bond,length (Å)
C1:C2,1.391
C2:C3,1.389
C3:C4,1.399
C4:C5,1.389
C5:C6,1.394
C6-C7,1.507
C7-C8,1.534
C8-C9,1.531
C9-C10,1.493
C10:C11,1.424
C11:N12,1.300
N12:O13,1.368
O13:N14,1.371
C4-S15,1.755
S15-C16,1.807
C16-S17,1.808
C6:C1,1.396
N14:C10,1.304
S17-C3,1.756

angle,value (degrees)
C2-C1-C6,121.2
C1-C2-C3,119.4
C2-C3-C4,119.8
C2-C3-S17,124.4
C4-C3-S17,115.8
C3-C4-C5,120.3
C3-C4-S15,115.8
C5-C4-S15,123.9
C4-C5-C6,120.2
C5-C6-C7,121.0
C5-C6-C1,118.9
C7-C6-C1,119.9
C6-C7-C8,113.1
C7-C8-C9,115.0